**Bond lengths and angles, computed (gas phase, atoms numbered as in the SMILES, hydrogens last)**

COC(=O)N1CC[C@@H]1[C@@](C)(CO)CC=O

bond: length (Å)
- C1-O2: 1.432
- O2-C3: 1.341
- C3=O4: 1.220
- C3-N5: 1.348
- N5-C6: 1.470
- C6-C7: 1.542
- C7-C8: 1.552
- C8-C9: 1.533
- C9-C10: 1.529
- C9-C11: 1.538
- C11-O12: 1.407
- C9-C13: 1.539
- C13-C14: 1.503
- C14=O15: 1.210
- C8-N5: 1.478
- C1-H16: 1.086
- C1-H17: 1.084
- C1-H18: 1.086
- C6-H19: 1.088
- C6-H20: 1.088
- C7-H21: 1.085
- C7-H22: 1.085
- C8-H23: 1.094
- C10-H24: 1.092
- C10-H25: 1.089
- C10-H26: 1.089
- C11-H27: 1.092
- C11-H28: 1.095
- O12-H29: 0.968
- C13-H30: 1.091
- C13-H31: 1.090
- C14-H32: 1.102

angle: value (degrees)
- C1-O2-C3: 114.2
- O2-C3-O4: 123.7
- O2-C3-N5: 111.3
- O4-C3-N5: 125.0
- C3-N5-C6: 126.0
- C3-N5-C8: 125.8
- C6-N5-C8: 94.4
- N5-C6-C7: 88.6
- C6-C7-C8: 88.7
- C7-C8-C9: 117.7
- C7-C8-N5: 87.9
- C9-C8-N5: 118.5
- C8-C9-C10: 106.8
- C8-C9-C11: 111.2

S[C@@H]1C=COC1

bond: length (Å)
- S1-C2: 1.828
- C2-C3: 1.500
- C3=C4: 1.334
- C4-O5: 1.363
- O5-C6: 1.440
- C6-C2: 1.534
- S1-H7: 1.338
- C2-H8: 1.088
- C3-H9: 1.075
- C4-H10: 1.077
- C6-H11: 1.092
- C6-H12: 1.085

angle: value (degrees)
- S1-C2-C3: 112.4
- S1-C2-C6: 115.1
- C3-C2-C6: 100.5
- C2-C3-C4: 107.9
- C3-C4-O5: 115.0
- C4-O5-C6: 105.6
- O5-C6-C2: 106.2

C=CCCOC(=O)OCN(C)C

bond: length (Å)
- C1=C2: 1.332
- C2-C3: 1.497
- C3-C4: 1.519
- C4-O5: 1.435
- O5-C6: 1.335
- C6=O7: 1.205
- C6-O8: 1.329
- O8-C9: 1.469
- C9-N10: 1.410
- N10-C11: 1.454
- N10-C12: 1.453
- C1-H13: 1.082
- C1-H14: 1.080
- C2-H15: 1.084
- C3-H16: 1.091
- C3-H17: 1.094
- C4-H18: 1.087
- C4-H19: 1.087
- C9-H20: 1.085
- C9-H21: 1.086
- C11-H22: 1.087
- C11-H23: 1.089
- C11-H24: 1.097
- C12-H25: 1.096
- C12-H26: 1.089
- C12-H27: 1.088

angle: value (degrees)
- C1-C2-C3: 123.8
- C2-C3-C4: 113.0
- C3-C4-O5: 110.4
- C4-O5-C6: 115.9
- O5-C6-O7: 125.9
- O5-C6-O8: 107.6
- O7-C6-O8: 126.5
- C6-O8-C9: 116.2
- O8-C9-N10: 113.7
- C9-N10-C11: 114.1
- C9-N10-C12: 113.5
- C11-N10-C12: 111.9

CC(C)(C)CNC(=O)[C@@H](N)S

bond: length (Å)
- C1-C2: 1.526
- C2-C3: 1.526
- C2-C4: 1.526
- C2-C5: 1.534
- C5-N6: 1.447
- N6-C7: 1.345
- C7=O8: 1.221
- C7-C9: 1.535
- C9-N10: 1.449
- C9-S11: 1.828
- C1-H12: 1.091
- C1-H13: 1.090
- C1-H14: 1.090
- C3-H15: 1.090
- C3-H16: 1.091
- C3-H17: 1.092
- C4-H18: 1.091
- C4-H19: 1.090
- C4-H20: 1.091
- C5-H21: 1.092
- C5-H22: 1.089
- N6-H23: 1.007
- C9-H24: 1.090
- N10-H25: 1.013
- N10-H26: 1.010
- S11-H27: 1.340

angle: value (degrees)
- C1-C2-C3: 109.9
- C1-C2-C4: 109.8
- C1-C2-C5: 110.2
- C3-C2-C4: 109.6
- C3-C2-C5: 110.0
- C4-C2-C5: 107.4
- C2-C5-N6: 114.0
- C5-N6-C7: 122.5
- N6-C7-O8: 124.6
- N6-C7-C9: 114.0
- O8-C7-C9: 121.4
- C7-C9-N10: 112.4
- C7-C9-S11: 109.6
- N10-C9-S11: 112.0

C=C(C)COCOC[C@@H]1CO1

bond: length (Å)
- C1=C2: 1.333
- C2-C3: 1.499
- C2-C4: 1.497
- C4-O5: 1.416
- O5-C6: 1.398
- C6-O7: 1.396
- O7-C8: 1.419
- C8-C9: 1.500
- C9-C10: 1.462
- C10-O11: 1.428
- O11-C9: 1.431
- C1-H12: 1.081
- C1-H13: 1.079
- C3-H14: 1.087
- C3-H15: 1.091
- C3-H16: 1.091
- C4-H17: 1.095
- C4-H18: 1.098
- C6-H19: 1.092
- C6-H20: 1.092
- C8-H21: 1.096
- C8-H22: 1.089
- C9-H23: 1.083
- C10-H24: 1.082
- C10-H25: 1.083

angle: value (degrees)
- C1-C2-C3: 123.3
- C1-C2-C4: 122.6
- C3-C2-C4: 114.1
- C2-C4-O5: 111.0
- C4-O5-C6: 112.5
- O5-C6-O7: 113.7
- C6-O7-C8: 114.1
- O7-C8-C9: 113.0
- C8-C9-C10: 119.9
- C8-C9-O11: 115.2
- C10-C9-O11: 59.2
- C9-C10-O11: 59.4
- C10-O11-C9: 61.5

C=C[C@@H](O)N/C=C/N(C)C

bond: length (Å)
- C1=C2: 1.330
- C2-C3: 1.497
- C3-O4: 1.417
- C3-N5: 1.448
- N5-C6: 1.415
- C6=C7: 1.343
- C7-N8: 1.395
- N8-C9: 1.451
- N8-C10: 1.444
- C1-H11: 1.079
- C1-H12: 1.080
- C2-H13: 1.083
- C3-H14: 1.096
- O4-H15: 0.962
- N5-H16: 1.013
- C6-H17: 1.082
- C7-H18: 1.085
- C9-H19: 1.088
- C9-H20: 1.098
- C9-H21: 1.088
- C10-H22: 1.100
- C10-H23: 1.088
- C10-H24: 1.089

angle: value (degrees)
- C1-C2-C3: 124.3
- C2-C3-O4: 109.0
- C2-C3-N5: 109.4
- O4-C3-N5: 113.3
- C3-N5-C6: 113.7
- N5-C6-C7: 123.5
- C6-C7-N8: 126.7
- C7-N8-C9: 113.5
- C7-N8-C10: 115.5
- C9-N8-C10: 112.9